## Conformers, computed (isolated molecules, atoms numbered as in the SMILES, hydrogens last, from a machine-learned potential, ±0.1 kcal/mol)

### CC(=O)O/C=N\C(=O)CF

conformer: shape | ΔE (kcal/mol)
- 1: C1-C2-O4-C5 178°; C2-O4-C5-N6 179°; C5-N6-C7-O8 -99°; N6-C7-C9-F10 -23° | 0.00
- 2: C1-C2-O4-C5 -179°; C2-O4-C5-N6 178°; C5-N6-C7-O8 -83°; N6-C7-C9-F10 178° | 1.06
- 3: C1-C2-O4-C5 161°; C2-O4-C5-N6 -40°; C5-N6-C7-O8 -56°; N6-C7-C9-F10 180° | 2.18

### COC(=O)c1cc2cccc(S(C)(=O)=O)c2[nH]1

- 1: C1-O2-C3-O4 0°; O2-C3-C5-C6 0°; C10-C11-S12-C13 -91°; hydrogen bond N17-H···O14 2.21 Å | 0.00
- 2: C1-O2-C3-O4 -1°; O2-C3-C5-C6 -179°; C10-C11-S12-C13 -89°; hydrogen bond N17-H···O14 2.17 Å | 0.51

### CO/C(CCF)=N/CS(C)(=O)=O

- 1: C1-O2-C3-C4 -177°; O2-C3-C4-C5 81°; C3-C4-C5-F6 65°; C3-N7-C8-S9 -92°; N7-C8-S9-C10 -57° | 0.00
- 2: C1-O2-C3-C4 -180°; O2-C3-C4-C5 -60°; C3-C4-C5-F6 177°; C3-N7-C8-S9 -90°; N7-C8-S9-C10 -59° | 0.65
- 3: C1-O2-C3-C4 -177°; O2-C3-C4-C5 99°; C3-C4-C5-F6 -61°; C3-N7-C8-S9 -93°; N7-C8-S9-C10 -56° | 1.70
- 4: C1-O2-C3-C4 -179°; O2-C3-C4-C5 63°; C3-C4-C5-F6 -78°; C3-N7-C8-S9 89°; N7-C8-S9-C10 57° | 1.81

### CO/C(CCF)=N\CS(C)(=O)=O

- 1: C1-O2-C3-C4 -22°; O2-C3-C4-C5 -175°; C3-C4-C5-F6 180°; C3-N7-C8-S9 -90°; N7-C8-S9-C10 -64° | 0.00
- 2: C1-O2-C3-C4 19°; O2-C3-C4-C5 178°; C3-C4-C5-F6 180°; C3-N7-C8-S9 92°; N7-C8-S9-C10 63° | 0.02
- 3: C1-O2-C3-C4 -31°; O2-C3-C4-C5 176°; C3-C4-C5-F6 -72°; C3-N7-C8-S9 -87°; N7-C8-S9-C10 -57° | 0.69
- 4: C1-O2-C3-C4 -19°; O2-C3-C4-C5 -87°; C3-C4-C5-F6 67°; C3-N7-C8-S9 -92°; N7-C8-S9-C10 -62° | 1.09

### CO[C@H](N)CC(C)(C)[C@H]1[C@@H](C(=O)O)C[C@]1(CNC(F)F)B(O)O

- 1: C1-O2-C3-N4 -74°; O2-C3-N4-H28 61°; O2-C3-C5-C6 -81°; C3-C5-C6-C7 -60°; C5-C6-C9-C10 61°; hydrogen bond O22-H···N17 1.94 Å | 0.00
- 2: C1-O2-C3-N4 -65°; O2-C3-N4-H28 -80°; O2-C3-C5-C6 -62°; C3-C5-C6-C7 -44°; C5-C6-C9-C10 -179°; hydrogen bond O23-H···N17 1.92 Å | 0.40
- 3: C1-O2-C3-N4 -69°; O2-C3-N4-H28 -58°; O2-C3-C5-C6 -173°; C3-C5-C6-C7 -80°; C5-C6-C9-C10 -180°; hydrogen bond O22-H···N17 1.90 Å | 2.28
- 4: C1-O2-C3-N4 -74°; O2-C3-N4-H28 60°; O2-C3-C5-C6 -85°; C3-C5-C6-C7 -77°; C5-C6-C9-C10 -62° | 4.42
- 5: C1-O2-C3-N4 -69°; O2-C3-N4-H28 69°; O2-C3-C5-C6 -95°; C3-C5-C6-C7 52°; C5-C6-C9-C10 -174° | 9.53

### NC(=O)C=C=CCl

- 1: H8-N1-C2-O3 5°; N1-C2-C4-C5 -2° | 0.00
- 2: H8-N1-C2-O3 -168°; N1-C2-C4-C5 -176° | 2.28